Calculated deprotonation enthalpies (gas phase, 298.15 K, from a machine-learned potential, ±0.5 kcal/mol)

**CS(=O)(=O)C1CC(C(N)=O)OC1=O**

ion formed	atom	deprotonation enthalpy (kcal/mol)
CS(=O)(=O)[C-]1CC(C(N)=O)OC1=O	C	334.7
CS(=O)(=O)C1CC(C([NH-])=O)OC1=O	N	341.5
[CH2-]S(=O)(=O)C1CC(C(N)=O)OC1=O	C	349.2
CS(=O)(=O)C1C[C-](C(N)=O)OC1=O	C	358.4

**CC(=O)Oc1ccc2cc(C=O)oc2c1**

ion formed	atom	deprotonation enthalpy (kcal/mol)
[CH2-]C(=O)Oc1ccc2cc(C=O)oc2c1	C	354.2

**COCC=NCS**

ion formed	atom	deprotonation enthalpy (kcal/mol)
COCC=NC[S-]	S	347.2

**N#CCC(N)C(=O)NCCCl**

ion formed	atom	deprotonation enthalpy (kcal/mol)
N#CCC(N)C(=O)[N-]CCCl	N	342.6
N#CC[C-](N)C(=O)NCCCl	C	358.8
N#C[CH-]C(N)C(=O)NCCCl	C	360.8
N#CCC([NH-])C(=O)NCCCl	N	365.4